## Computed conformers (gas phase, atoms numbered as in the SMILES, hydrogens last, ±0.004 eV)

### OB(O)[C@@H](c1ccc2cnnnc2c1)n1ccnc1

conformer  shape                                                                                         relative energy (eV)
1          H20-O1-B2-O3 178°; O1-B2-O3-H21 -178°; O1-B2-C4-C5 22°; B2-C4-C5-C6 103°; B2-C4-N15-C16 -41°  0.000
2          H20-O1-B2-O3 -1°; O1-B2-O3-H21 180°; O1-B2-C4-C5 53°; B2-C4-C5-C6 40°; B2-C4-N15-C16 105°     0.009
3          H20-O1-B2-O3 0°; O1-B2-O3-H21 -178°; O1-B2-C4-C5 -81°; B2-C4-C5-C6 -94°; B2-C4-N15-C16 -177°  0.089

### C[Si](C)(C)COC(=S)CS

conformer  shape                                                                                        relative energy (eV)
1          C1-Si2-C5-O6 57°; Si2-C5-O6-C7 97°; C5-O6-C7-S8 5°; O6-C7-C9-S10 86°; C7-C9-S10-H24 66°      0.000
2          C1-Si2-C5-O6 -61°; Si2-C5-O6-C7 176°; C5-O6-C7-S8 3°; O6-C7-C9-S10 85°; C7-C9-S10-H24 65°    0.018
3          C1-Si2-C5-O6 -58°; Si2-C5-O6-C7 97°; C5-O6-C7-S8 4°; O6-C7-C9-S10 72°; C7-C9-S10-H24 -70°    0.023
4          C1-Si2-C5-O6 61°; Si2-C5-O6-C7 177°; C5-O6-C7-S8 2°; O6-C7-C9-S10 70°; C7-C9-S10-H24 -65°    0.038
5          C1-Si2-C5-O6 60°; Si2-C5-O6-C7 101°; C5-O6-C7-S8 -2°; O6-C7-C9-S10 -88°; C7-C9-S10-H24 -65°  0.042

### CN[C@@H]1CCO[C@H]1S

conformer  shape                                 relative energy (eV)
1          C1-N2-C3-C4 -176°; O6-C7-S8-H19 -60°  0.000
2          C1-N2-C3-C4 -70°; O6-C7-S8-H19 -61°   0.020
3          C1-N2-C3-C4 -170°; O6-C7-S8-H19 -54°  0.036
4          C1-N2-C3-C4 65°; O6-C7-S8-H19 -57°    0.058
5          C1-N2-C3-C4 -174°; O6-C7-S8-H19 161°  0.069

### O=Cc1cccc(COCc2nc(Br)no2)c1

conformer  shape                                                                                           relative energy (eV)
1          O1-C2-C3-C4 1°; C6-C7-C8-O9 50°; C7-C8-O9-C10 82°; C8-O9-C10-C11 -68°; O9-C10-C11-N12 110°      0.000
2          O1-C2-C3-C4 0°; C6-C7-C8-O9 -69°; C7-C8-O9-C10 -62°; C8-O9-C10-C11 -70°; O9-C10-C11-N12 89°     0.020
3          O1-C2-C3-C4 1°; C6-C7-C8-O9 137°; C7-C8-O9-C10 -79°; C8-O9-C10-C11 70°; O9-C10-C11-N12 66°      0.024
4          O1-C2-C3-C4 0°; C6-C7-C8-O9 114°; C7-C8-O9-C10 -63°; C8-O9-C10-C11 -71°; O9-C10-C11-N12 86°     0.025
5          O1-C2-C3-C4 -179°; C6-C7-C8-O9 -62°; C7-C8-O9-C10 -64°; C8-O9-C10-C11 -72°; O9-C10-C11-N12 87°  0.040

### C=C[C@@H](OC)OC/C=C/C(C)=O

conformer  shape                                                                                      relative energy (eV)
1          C1-C2-C3-O4 6°; C2-C3-O4-C5 -170°; C2-C3-O6-C7 -61°; C3-O6-C7-C8 -170°; O6-C7-C8-C9 -133°  0.000
2          C1-C2-C3-O4 137°; C2-C3-O4-C5 -173°; C2-C3-O6-C7 -56°; C3-O6-C7-C8 -162°; O6-C7-C8-C9 2°   0.013
3          C1-C2-C3-O4 -133°; C2-C3-O4-C5 60°; C2-C3-O6-C7 164°; C3-O6-C7-C8 85°; O6-C7-C8-C9 119°    0.026
4          C1-C2-C3-O4 115°; C2-C3-O4-C5 -78°; C2-C3-O6-C7 168°; C3-O6-C7-C8 -85°; O6-C7-C8-C9 -4°    0.034
5          C1-C2-C3-O4 129°; C2-C3-O4-C5 -174°; C2-C3-O6-C7 78°; C3-O6-C7-C8 179°; O6-C7-C8-C9 1°     0.036

### C=C[C@@H](OC)OC/C=C\C(C)=O

conformer  shape                                                                                       relative energy (eV)
1          C1-C2-C3-O4 4°; C2-C3-O4-C5 -172°; C2-C3-O6-C7 -60°; C3-O6-C7-C8 -174°; O6-C7-C8-C9 -180°   0.000
2          C1-C2-C3-O4 -131°; C2-C3-O4-C5 62°; C2-C3-O6-C7 171°; C3-O6-C7-C8 -179°; O6-C7-C8-C9 178°   0.001
3          C1-C2-C3-O4 131°; C2-C3-O4-C5 -173°; C2-C3-O6-C7 79°; C3-O6-C7-C8 -179°; O6-C7-C8-C9 179°   0.033
4          C1-C2-C3-O4 113°; C2-C3-O4-C5 -81°; C2-C3-O6-C7 173°; C3-O6-C7-C8 -176°; O6-C7-C8-C9 -179°  0.037